# Calculated torsional profiles (isolated molecules, the rest relaxed at each angle, atoms numbered as in the SMILES, hydrogens last, from a machine-learned potential, ±0.1 kcal/mol)

## C=CCC(C)=C=O

| C1-C2-C3-C4 angle (degrees) | energy (kcal/mol) |
| --- | --- |
| 0 | 0.7 |
| 15 | 0.4 |
| 30 | 0.8 |
| 45 | 1.6 |
| 60 | 2.3 |
| 75 | 1.9 |
| 90 | 0.7 |
| 105 | 0.1 |
| 120 | 0.0 |
| 135 | 0.4 |
| 150 | 1.2 |
| 165 | 2.1 |
| 180 | 2.6 |
| 195 | 2.1 |
| 210 | 1.2 |
| 225 | 0.4 |
| 240 | 0.0 |
| 255 | 0.1 |
| 270 | 0.7 |
| 285 | 1.9 |
| 300 | 2.3 |
| 315 | 1.6 |
| 330 | 0.8 |
| 345 | 0.4 |

## FC(F)(F)O[C@@H]1CCN=N1

| C2-O5-C6-C7 angle (degrees) | energy (kcal/mol) |
| --- | --- |
| 0 | 3.8 |
| 15 | 3.2 |
| 30 | 2.4 |
| 45 | 2.2 |
| 60 | 2.8 |
| 75 | 2.3 |
| 90 | 3.0 |
| 105 | 4.2 |
| 120 | 4.5 |
| 135 | 3.7 |
| 150 | 2.4 |
| 165 | 1.2 |
| 180 | 0.7 |
| 195 | 0.3 |
| 210 | 0.0 |
| 225 | 0.1 |
| 240 | 0.2 |
| 255 | 0.2 |
| 270 | 0.5 |
| 285 | 1.4 |
| 300 | 2.0 |
| 315 | 2.8 |
| 330 | 3.5 |
| 345 | 3.9 |

## CC(=O)[C@@H](F)c1ccccc1

| C1-C2-C4-F5 angle (degrees) | energy (kcal/mol) |
| --- | --- |
| 0 | 0.8 |
| 15 | 1.5 |
| 30 | 2.1 |
| 45 | 2.9 |
| 60 | 3.5 |
| 75 | 4.0 |
| 90 | 4.4 |
| 105 | 4.5 |
| 120 | 4.1 |
| 135 | 3.2 |
| 150 | 2.3 |
| 165 | 2.0 |
| 180 | 2.1 |
| 195 | 2.8 |
| 210 | 3.8 |
| 225 | 4.7 |
| 240 | 4.9 |
| 255 | 4.4 |
| 270 | 3.5 |
| 285 | 2.4 |
| 300 | 1.3 |
| 315 | 0.4 |
| 330 | 0.0 |
| 345 | 0.3 |

## CC#CB(O)O

| C3-B4-O5-H10 angle (degrees) | energy (kcal/mol) |
| --- | --- |
| 0 | 0.5 |
| 15 | 0.5 |
| 30 | 1.9 |
| 45 | 4.1 |
| 60 | 6.5 |
| 75 | 8.8 |
| 90 | 10.0 |
| 105 | 9.4 |
| 120 | 7.4 |
| 135 | 4.7 |
| 150 | 2.3 |
| 165 | 0.6 |
| 180 | 0.0 |
| 195 | 0.6 |
| 210 | 2.3 |
| 225 | 4.7 |
| 240 | 7.4 |
| 255 | 9.4 |
| 270 | 10.0 |
| 285 | 8.8 |
| 300 | 6.5 |
| 315 | 4.1 |
| 330 | 1.9 |
| 345 | 0.5 |